Bond strengths (computed, isolated molecules, 298.15 K, ±0.5 kcal/mol)

CN(C)CN(C)N=O:

bond  radicals formed                          bond dissociation enthalpy (kcal/mol)
C-H   [CH2]N(C)CN(C)N=O + hydrogen atom ([H])  92.6
C-H   [CH2]N(CN(C)C)N=O + hydrogen atom ([H])  90.4
C-H   CN(C)[CH]N(C)N=O + hydrogen atom ([H])   89.8
C-N   methyl radical ([CH3]) + C[N]CN(C)N=O    80.4
C-N   C[N]C + [CH2]N(C)N=O                     71.8
C-N   CN(C)C[N]N=O + methyl radical ([CH3])    69.2
C-N   [CH2]N(C)C + C[N]N=O                     63.9
N-N   C[N]CN(C)C + [N]=O                       46.6

NC(=O)C1CN1:

bond  radicals formed                       bond dissociation enthalpy (kcal/mol)
N-H   [NH]C(=O)C1CN1 + hydrogen atom ([H])  113.3
C-H   NC(=O)C1[CH]N1 + hydrogen atom ([H])  105.8
C-H   NC(=O)[C]1CN1 + hydrogen atom ([H])   104.0
C-N   amino radical ([NH2]) + O=[C]C1CN1    100.6
N-H   NC(=O)C1C[N]1 + hydrogen atom ([H])   96.6
C-C   N[C]=O + [CH]1CN1                     96.1

CCCc1ccc(Cl)cc1:

bond  radicals formed                              bond dissociation enthalpy (kcal/mol)
C-H   CCCc1c[c]c(Cl)cc1 + hydrogen atom ([H])      114.2
C-H   CCCc1[c]cc(Cl)cc1 + hydrogen atom ([H])      112.7
C-C   [CH2]CC + Clc1cc[c]cc1                       103.5
C-H   [CH2]CCc1ccc(Cl)cc1 + hydrogen atom ([H])    101.5
C-H   C[CH]Cc1ccc(Cl)cc1 + hydrogen atom ([H])     99.1
C-Cl  CCCc1cc[c]cc1 + chlorine atom ([Cl])         97.2
C-C   methyl radical ([CH3]) + [CH2]Cc1ccc(Cl)cc1  90.1
C-H   CC[CH]c1ccc(Cl)cc1 + hydrogen atom ([H])     87.7
C-C   ethyl radical ([CH2]C) + [CH2]c1ccc(Cl)cc1   76.7